Electron affinities of radicals (computed, gas phase, 298.15 K, machine-learned potential, ±0.5 kcal/mol)

radical: anion, electron affinity (kcal/mol)
- O=S(=O)(O)[CH]C1CCC1: O=S(=O)(O)[CH-]C1CCC1, 51.1
- O=S(=O)(O)[CH]CCO: O=S(=O)(O)[CH-]CCO, 52.2
- O=S(=O)(O)[CH]CO: O=S(=O)(O)[CH-]CO, 57.0
- [O]S(=O)(=O)CC1CCC1: O=S(=O)([O-])CC1CCC1, 104.0
- [O]S(=O)(=O)CCCO: O=S(=O)([O-])CCCO, 112.2
- [O]S(=O)(=O)CCCl: O=S(=O)([O-])CCCl, 112.4
- [O]S(=O)(=O)CCO: O=S(=O)([O-])CCO, 112.6